# Calculated bond strengths of C=Cc1cccc(O)n1 (isolated molecules, 298.15 K, machine-learned potential, ±2 kJ/mol)

bond  radicals formed          bond dissociation enthalpy (kJ/mol)
O-H   C=Cc1cccc([O])n1 + [H]   405.9
C-H   C=[C]c1cccc(O)n1 + [H]   442.7
C-H   [CH]=Cc1cccc(O)n1 + [H]  470.7
C-H   C=Cc1c[c]cc(O)n1 + [H]   471.0
C-C   [CH]=C + Oc1ccc[c]n1     476.4
C-H   C=Cc1[c]ccc(O)n1 + [H]   479.5
C-O   C=Cc1ccc[c]n1 + [OH]     479.8
C-H   C=Cc1cc[c]c(O)n1 + [H]   481.9